**Enthalpies of isomers, calculated (isolated molecules, 298.15 K, from a machine-learned potential, ±0.009 eV)**

C4H6F2O:

{"isomer": "C/C(O)=C/C(F)F", "enthalpy_above_the_lowest_of_these_ev": 0.000}
{"isomer": "C/C(O)=C\\C(F)F", "enthalpy_above_the_lowest_of_these_ev": 0.054}

C8H9NO2:

{"isomer": "C#CC[C@H]1C(=O)NC(=O)[C@@H]1C", "enthalpy_above_the_lowest_of_these_ev": 0.000}
{"isomer": "C#CC[C@H]1C(=O)NC(=O)[C@H]1C", "enthalpy_above_the_lowest_of_these_ev": 0.060}

C13H21NOS:

{"isomer": "CC(C)[C@]1(Sc2cnco2)C[C@H]1C(C)(C)C", "enthalpy_above_the_lowest_of_these_ev": 0.000}
{"isomer": "CC(C)[C@]1(Sc2cnco2)C[C@@H]1C(C)(C)C", "enthalpy_above_the_lowest_of_these_ev": 0.041}